## Electron affinities of radicals, computed (gas phase, 298.15 K, from a machine-learned potential, ±0.02 eV)

radical	anion	electron affinity (eV)
[NH]CC(C=O)CC1CC1	[NH-]CC(C=O)CC1CC1	1.322
[NH]CCSCN	[NH-]CCSCN	1.399
NC[C](C=O)CC1CC1	NC[C-](C=O)CC1CC1	1.860
[N-]=[N+]=NC=CC[S]	[N-]=[N+]=NC=CC[S-]	2.368
CNS(=O)(=O)[CH]CO	CNS(=O)(=O)[CH-]CO	2.420
C[N]S(=O)(=O)CCO	C[N-]S(=O)(=O)CCO	3.227